Tautomeric equilibria (computed, gas phase, 298.15 K, ±0.4 kcal/mol):

tautomer A	tautomer B	ΔH (A to B) (kcal/mol)	ΔG (A to B) (kcal/mol)
S=CCc1ccc(Cl)cc1	SC=Cc1ccc(Cl)cc1	-3.6	-3.9
[SiH3]CC(=S)c1ccco1	[SiH3]C=C(S)c1ccco1	4.7	4.4
CC(=O)C(C)=[N+]=[N-]	C=C(O)C(C)=[N+]=[N-]	16.5	17.4
CC(=O)OC(C)=[N+]=[N-]	C=C(O)OC(C)=[N+]=[N-]	24.7	25.1
CC(=[N+]=[N-])c1ccc(C)cc1	C=c1ccc(=C(C)[NH+]=[N-])cc1	50.5	50.7
CC(CC(=O)O)=[N+]=[N-]	CC(C=C(O)O)=[N+]=[N-]	22.8	22.5
[N-]=[N+]=CCC=O	[N-]=[N+]=CC=CO	2.9	3.4
[N-]=[N+]=CC[N+](=O)[O-]	[N-]=[N+]=CC=[N+]([O-])O	7.1	7.2